Conformers (calculated, isolated molecules, atoms numbered as in the SMILES, hydrogens last, ±0.4 kJ/mol)

**C=CO[C@@H](/C=C\[Si](C)(C)C)OC**

{"conformer": "1", "shape": "C1-C2-O3-C4 8°; C2-O3-C4-C5 167°; O3-C4-C5-C6 177°; C5-C6-Si7-C8 37°; O3-C4-O11-C12 -57°", "relative_energy_kj_per_mol": 0.0}
{"conformer": "2", "shape": "C1-C2-O3-C4 179°; C2-O3-C4-C5 -62°; O3-C4-C5-C6 131°; C5-C6-Si7-C8 178°; O3-C4-O11-C12 66°", "relative_energy_kj_per_mol": 1.6}
{"conformer": "3", "shape": "C1-C2-O3-C4 167°; C2-O3-C4-C5 172°; O3-C4-C5-C6 177°; C5-C6-Si7-C8 37°; O3-C4-O11-C12 -59°", "relative_energy_kj_per_mol": 1.8}
{"conformer": "4", "shape": "C1-C2-O3-C4 176°; C2-O3-C4-C5 171°; O3-C4-C5-C6 2°; C5-C6-Si7-C8 62°; O3-C4-O11-C12 -62°", "relative_energy_kj_per_mol": 1.8}
{"conformer": "5", "shape": "C1-C2-O3-C4 8°; C2-O3-C4-C5 166°; O3-C4-C5-C6 -2°; C5-C6-Si7-C8 -64°; O3-C4-O11-C12 -57°", "relative_energy_kj_per_mol": 2.8}

**C=CC#CCC(F)(F)F**

{"conformer": "1", "shape": "C4-C5-C6-F7 180°", "relative_energy_kj_per_mol": 0.0}
{"conformer": "2", "shape": "C4-C5-C6-F7 180°", "relative_energy_kj_per_mol": 0.2}